Calculated geometry (gas phase, Å, at the energy minimum)

**C1C[C@@H]2[C@@H]3CC[C@@H]3[C@@H]2CN1, C9H15N**

Rotational constants (GHz): 2.283, 1.261, 1.124

25
C1C[C@@H]2[C@@H]3CC[C@@H]3[C@@H]2CN1
C -1.840 -1.049 0.713
C -0.506 -0.746 1.377
C 0.646 -0.947 0.393
C 1.794 0.117 0.358
C 1.511 1.484 0.998
C 0.656 1.871 -0.235
C 1.214 0.640 -1.000
C 0.320 -0.605 -1.096
C -1.136 -0.545 -1.529
N -2.002 -0.146 -0.423
H -2.656 -0.875 1.414
H -1.881 -2.106 0.406
H -0.366 -1.376 2.257
H -0.555 0.285 1.723
H 1.028 -1.961 0.502
H 2.795 -0.296 0.454
H 1.039 1.509 1.980
H 2.425 2.075 1.045
H -0.418 1.813 -0.072
H 0.896 2.835 -0.679
H 1.842 0.869 -1.859
H 0.835 -1.326 -1.733
H -1.253 0.170 -2.346
H -1.424 -1.536 -1.913
H -2.963 -0.157 -0.736

**O/N=C/Cn1ncnc1Sc1ncc(NO)o1, C7H8N6O3S**

Rotational constants (GHz): 0.685, 0.220, 0.191

25
O/N=C/Cn1ncnc1Sc1ncc(NO)o1
O -3.810 2.352 2.707
N -2.628 1.883 2.133
C -2.854 1.365 0.993
C -1.685 0.831 0.230
N -1.872 -0.573 -0.083
N -2.909 -0.966 -0.846
C -2.730 -2.276 -0.923
N -1.640 -2.747 -0.274
C -1.119 -1.644 0.239
S 0.301 -1.589 1.254
C 1.378 -0.795 0.127
N 1.124 -0.158 -0.958
C 2.383 0.254 -1.420
C 3.311 -0.164 -0.537
N 4.688 -0.000 -0.379
O 5.215 0.472 -1.610
O 2.696 -0.845 0.473
H -3.511 2.695 3.553
H -3.854 1.304 0.576
H -0.782 0.928 0.825
H -1.548 1.364 -0.709
H -3.410 -2.906 -1.469
H 2.515 0.801 -2.333
H 5.132 -0.896 -0.207
H 5.611 1.311 -1.363

**CC(C)(C)C[C@@H](N=O)c1ccc(Cl)cc1, C12H16ClNO**

Rotational constants (GHz): 0.828, 0.295, 0.250

31
CC(C)(C)C[C@@H](N=O)c1ccc(Cl)cc1
C -0.688 -0.013 1.730
C -0.910 1.264 0.919
C -2.211 1.148 0.128
C -1.024 2.439 1.891
C 0.276 1.574 -0.013
C 0.431 0.710 -1.266
N 1.581 1.329 -2.017
O 1.242 1.894 -3.025
C 0.790 -0.730 -1.035
C -0.011 -1.743 -1.554
C 0.301 -3.081 -1.344
C 1.440 -3.401 -0.619
Cl 1.840 -5.062 -0.348
C 2.270 -2.408 -0.113
C 1.941 -1.076 -0.325
H 0.245 0.041 2.293
H -0.651 -0.900 1.101
H -1.504 -0.140 2.443
H -2.367 2.023 -0.506
H -3.058 1.071 0.810
H -2.218 0.261 -0.506
H -0.092 2.580 2.442
H -1.248 3.365 1.362
H -1.820 2.259 2.615
H 1.204 1.533 0.563
H 0.169 2.607 -0.359
H -0.449 0.791 -1.905
H -0.896 -1.487 -2.123
H -0.325 -3.868 -1.738
H 3.158 -2.679 0.437
H 2.587 -0.302 0.064

**CN(N)c1cnc(CCCc2onc3c2NCCC3)nn1, C13H19N7O**

Rotational constants (GHz): 0.434, 0.348, 0.281

40
CN(N)c1cnc(CCCc2onc3c2NCCC3)nn1
C -0.295 -1.819 3.114
N -0.992 -0.607 2.708
N -0.592 0.565 3.392
C -1.414 -0.478 1.413
C -1.671 -1.618 0.605
N -2.045 -1.479 -0.638
C -2.146 -0.204 -1.091
C -2.398 -0.019 -2.554
C -1.102 0.238 -3.333
C -0.016 -0.819 -3.118
C 0.656 -0.771 -1.787
O 1.022 -1.968 -1.262
N 1.718 -1.767 -0.075
C 1.744 -0.469 0.095
C 1.081 0.221 -0.955
N 1.014 1.618 -1.044
C 1.410 2.297 0.195
C 2.675 1.680 0.776
C 2.424 0.236 1.221
N -1.984 0.878 -0.352
N -1.615 0.744 0.931
H 0.541 -2.058 2.451
H 0.072 -1.648 4.119
H -0.983 -2.663 3.136
H -0.297 1.241 2.692
H -1.426 0.969 3.805
H -1.568 -2.623 0.991
H -2.875 -0.924 -2.930
H -3.075 0.821 -2.701
H -0.713 1.226 -3.084
H -1.345 0.268 -4.396
H -0.437 -1.818 -3.243
H 0.747 -0.697 -3.891
H 0.089 1.920 -1.319
H 0.606 2.247 0.941
H 1.577 3.346 -0.042
H 3.012 2.281 1.620
H 3.459 1.702 0.017
H 3.351 -0.272 1.481
H 1.790 0.227 2.111